# Computed reaction enthalpies from bond strengths (isolated molecules, 298.15 K, bond dissociation enthalpies in kcal/mol, ±0.5 kcal/mol)

N#CCC#CCCCl + hydrogen chloride, Cl → N#CCC#CCCl + chloromethane, CCl: ΔH 11.4 kcal/mol
  broken: C-C in N#CCC#CCCCl 77.4, Cl-H in hydrogen chloride, Cl 103.0
  formed: C-Cl in N#CCC#CCCl 69.9, C-H in chloromethane, CCl 99.1